**Tautomeric equilibria, computed (isolated molecules, 298.15 K, ±0.02 eV)**

tautomer A: tautomer B | ΔH (A to B) (eV) | ΔG (A to B) (eV) | B at equilibrium (%)
C=CCCC(CC=O)=C(O)O: C=CCCC(CC=O)C(=O)O | -0.908 | -0.936 | >99
C=CCCC(C=CO)C(=O)O: C=CCCC(CC=O)C(=O)O | -0.240 | -0.251 | >99
C=CCCC(C=CO)=C(O)O: C=CCCC(CC=O)C(=O)O | -1.183 | -1.166 | >99
CC#CC(C=C(N)O)CC=O: CC#CC(CC=O)CC(N)=O | -0.901 | -0.919 | >99
CC#CC(C=CO)C=C(N)O: CC#CC(CC=O)CC(N)=O | -1.448 | -1.433 | >99
CC#CC(CC=O)CC(=N)O: CC#CC(CC=O)CC(N)=O | -0.568 | -0.556 | >99
CC#CC(C=CO)CC(=N)O: CC#CC(CC=O)CC(N)=O | -0.893 | -0.910 | >99
CC#CC(C=CO)CCC(=O)O: CC#CC(CC=O)CCC(=O)O | -0.314 | -0.347 | >99
CC#CC(C=CO)CC=C(O)O: CC#CC(CC=O)CCC(=O)O | -1.470 | -1.490 | >99
CC#CC(CC=O)CC=C(O)O: CC#CC(CC=O)CCC(=O)O | -0.963 | -1.019 | >99
CC#CCC(C=CO)C(C)(C)C: CC#CCC(CC=O)C(C)(C)C | -0.352 | -0.356 | >99
CC(=O)C(C)C=CO: CC(=O)C(C)CC=O | -0.313 | -0.355 | >99
CC(O)=C(C)C=CO: CC(=O)C(C)CC=O | -0.653 | -0.664 | >99
C=C(O)C(C)C=CO: CC(=O)C(C)CC=O | -0.879 | -0.930 | >99
CC(O)=C(C)CC=O: CC(=O)C(C)CC=O | -0.468 | -0.487 | >99
CC(=O)CC(C=CO)C=C(O)O: CC(=O)CC(CC=O)CC(=O)O | -1.261 | -1.292 | >99
CC(O)=CC(CC=O)CC(=O)O: CC(=O)CC(CC=O)CC(=O)O | -0.357 | -0.382 | >99
C=C(O)CC(C=C(O)O)CC=O: CC(=O)CC(CC=O)CC(=O)O | -1.491 | -1.571 | >99
C=C(O)CC(CC=O)CC(=O)O: CC(=O)CC(CC=O)CC(=O)O | -0.561 | -0.578 | >99